## Enthalpies of isomers (calculated, gas phase, 298.15 K, machine-learned potential, ±1 kJ/mol)

### C6H9NO3

isomer	ΔH relative to the lowest isomer listed (kJ/mol)
NC(=O)CO/C=C/[C@@H]1CO1	5
NC(=O)CO/C=C\[C@@H]1CO1	0

### C16H16O2

isomer	ΔH relative to the lowest isomer listed (kJ/mol)
Cc1ccc(/C=C\[C@@H](O)Oc2ccccc2)cc1	6
Cc1ccc(/C=C/[C@@H](O)Oc2ccccc2)cc1	0